Computed effects of one substituent (gas phase, 298.15 K, from a machine-learned potential, ±0.5 kcal/mol)

**Bond dissociation enthalpy**

| substituent | molecule | product | bond dissociation enthalpy (kcal/mol) |
| --- | --- | --- | --- |
| methylthio | CSCCCCC(=O)OO | CSCCC[CH]C(=O)OO + [H] | 92.3 |
| carboxy | O=C(O)CCCCC(=O)OO | O=C(O)CCC[CH]C(=O)OO + [H] | 93.7 |
| formyl | O=CCCCCC(=O)OO | O=CCCC[CH]C(=O)OO + [H] | 94.0 |
| tert-butyl | CC(C)(C)CCCCC(=O)OO | CC(C)(C)CCC[CH]C(=O)OO + [H] | 94.2 |
| vinyl | C=CCCCCC(=O)OO | C=CCCC[CH]C(=O)OO + [H] | 94.3 |
| H | CCCCC(=O)OO | CCC[CH]C(=O)OO + [H] | 94.6 |
| methylsulfonyl | CS(=O)(=O)CCCCC(=O)OO | CS(=O)(=O)CCC[CH]C(=O)OO + [H] | 94.7 |
| chloro | O=C(CCCCCl)OO | O=C([CH]CCCCl)OO + [H] | 95.0 |

**Deprotonation enthalpy**

| substituent | molecule | product | deprotonation enthalpy (kcal/mol) |
| --- | --- | --- | --- |
| methylsulfonyl | COCC(O)CS(C)(=O)=O | COCC([O-])CS(C)(=O)=O | 355.8 |
| carbamoyl | COCC(O)CC(N)=O | COCC([O-])CC(N)=O | 356.1 |
| nitro | COCC(O)C[N+](=O)[O-] | COCC([O-])C[N+](=O)[O-] | 357.2 |
| chloro | COCC(O)CCl | COCC([O-])CCl | 362.9 |
| fluoro | COCC(O)CF | COCC([O-])CF | 366.1 |
| phenyl | COCC(O)Cc1ccccc1 | COCC([O-])Cc1ccccc1 | 367.5 |
| 2-furyl | COCC(O)Cc1ccco1 | COCC([O-])Cc1ccco1 | 367.9 |
| aminomethyl | COCC(O)CCN | COCC([O-])CCN | 368.4 |
| ethyl | CCCC(O)COC | CCCC([O-])COC | 372.5 |
| cyclopropyl | COCC(O)CC1CC1 | COCC([O-])CC1CC1 | 372.8 |
| H | COCC(C)O | COCC(C)[O-] | 374.3 |

**Hydration of the carbonyl group with O**

| substituent | molecule | product | reaction enthalpy (kcal/mol) |
| --- | --- | --- | --- |
| methylsulfonyl | CS(=O)(=O)C(=O)CCC=O | CS(=O)(=O)C(=O)CCC(O)O | -8.9 |
| nitro | O=CCCC(=O)[N+](=O)[O-] | O=C(CCC(O)O)[N+](=O)[O-] | -8.5 |
| methylthio | CSC(=O)CCC=O | CSC(=O)CCC(O)O | -8.5 |
| methylsulfinyl | CS(=O)C(=O)CCC=O | CS(=O)C(=O)CCC(O)O | -8.5 |
| methoxy | COC(=O)CCC=O | COC(=O)CCC(O)O | -8.4 |
| H | O=CCCC=O | O=CCCC(O)O | -8.3 |
| fluoro | O=CCCC(=O)F | O=C(F)CCC(O)O | -7.9 |
| hydroxy | O=CCCC(=O)O | O=C(O)CCC(O)O | -7.7 |
| chloro | O=CCCC(=O)Cl | O=C(Cl)CCC(O)O | -7.6 |
| phenoxy | O=CCCC(=O)Oc1ccccc1 | O=C(CCC(O)O)Oc1ccccc1 | -7.6 |
| trifluoromethoxy | O=CCCC(=O)OC(F)(F)F | O=C(CCC(O)O)OC(F)(F)F | -7.5 |
| acetoxy | CC(=O)OC(=O)CCC=O | CC(=O)OC(=O)CCC(O)O | -7.1 |